Geometry (computed, isolated molecules, Å, at the energy minimum)

O[C@@H](Nc1ncccn1)c1nnn[nH]1, C6H7N7O

Rotational constants (GHz): 2.439, 0.340, 0.304

21
O[C@@H](Nc1ncccn1)c1nnn[nH]1
O 0.345 1.894 0.557
C 2.515 -1.554 0.526
H -1.156 3.808 -0.020
C -1.589 1.860 -0.723
C 0.307 -1.108 0.263
H 3.008 -3.616 0.911
C 0.888 -3.250 0.672
N -3.542 2.426 -1.349
N -1.772 3.159 -0.478
H 3.531 -1.183 0.554
C 2.232 -2.892 0.724
N -0.084 -2.379 0.441
C -0.330 1.127 -0.408
H 0.579 -4.277 0.820
N 1.565 -0.642 0.301
H -1.609 -0.530 -0.098
H 1.175 1.420 0.706
N -3.009 3.499 -0.876
H 0.293 1.054 -1.305
N -2.677 1.375 -1.267
N -0.672 -0.191 0.048

OC(O)(N[C@@H]1CCC[C@@H](C(F)(F)F)C1)c1ccnnc1, C12H16F3N3O2

Rotational constants (GHz): 0.639, 0.186, 0.170

36
OC(O)(N[C@@H]1CCC[C@@H](C(F)(F)F)C1)c1ccnnc1
H -1.797 0.416 -0.530
H -0.477 2.399 -1.266
C 1.417 1.457 1.458
H 1.523 -1.435 -1.685
F 3.355 2.756 1.805
F 1.704 3.093 3.147
H -2.445 -1.315 -4.363
C 0.858 2.432 0.425
H 1.671 2.926 -0.104
F 2.873 1.291 3.308
H 0.621 -1.612 1.406
H -0.303 1.490 2.746
C 0.591 -1.428 -2.233
H -1.498 -0.360 1.820
C -1.162 0.954 0.173
O 0.188 -3.261 0.071
H 0.693 0.057 2.943
H -0.145 -3.930 -0.534
H 0.552 0.988 -1.133
C -0.611 -1.723 -1.582
H 2.035 0.714 0.950
N 0.122 -1.115 0.678
N -0.426 -1.086 -4.266
H 0.286 3.207 0.943
C -0.046 1.693 -0.555
C -1.750 -1.698 -2.351
C -0.578 -2.095 -0.111
H -1.806 1.681 0.677
N 0.684 -1.124 -3.521
C -0.638 0.002 1.246
C 0.287 0.749 2.203
C -1.594 -1.364 -3.698
C 2.336 2.152 2.429
H -1.888 -2.671 1.167
O -1.911 -2.323 0.271
H -2.721 -1.916 -1.934

OC(O)C[C@@H]1NCC[C@H]1O, C6H13NO3

Rotational constants (GHz): 2.429, 0.886, 0.779

23
OC(O)C[C@@H]1NCC[C@H]1O
H -1.957 0.193 -0.637
H -1.057 -0.062 -2.647
H -0.624 3.261 -0.978
C -0.346 -0.161 -1.831
H 1.213 -2.285 2.044
H 1.632 0.774 -1.731
O -0.443 -1.283 2.741
H -0.874 -1.986 0.240
O -0.325 -2.564 0.807
H 0.237 -1.063 -2.010
C 0.368 -1.709 1.661
O -0.861 2.542 -0.389
H 1.094 2.119 0.174
H -0.891 -2.067 3.067
H -0.908 0.725 1.275
C 0.584 1.068 -1.691
C 0.242 1.641 -0.315
C 0.864 -0.449 0.968
H 1.524 -0.755 0.154
N -1.078 -0.301 -0.555
H 0.420 1.809 -2.472
H 1.458 0.127 1.678
C -0.270 0.425 0.447

OC(O)Cc1ccccc1OC1CCCC1, C13H18O3

Rotational constants (GHz): 0.744, 0.423, 0.311

34
OC(O)Cc1ccccc1OC1CCCC1
H 0.944 -0.802 -0.952
C -0.092 2.148 2.698
H -1.525 1.019 -3.544
H 1.611 2.384 3.982
C -2.249 -0.883 -2.712
O 1.793 -1.149 -1.254
C -1.785 -0.197 -0.395
H -1.405 -2.160 -1.163
H -1.638 1.692 1.289
H -0.963 1.731 -1.020
H -0.615 3.012 3.083
H -0.300 0.055 -2.725
H 3.799 0.155 -0.959
H 2.771 0.397 3.076
O 3.427 0.013 -0.086
C 1.150 1.797 3.201
H 2.716 -1.597 1.920
H 1.266 -2.166 1.098
O -0.504 -0.510 0.174
C -1.686 0.991 -1.356
C 1.801 0.679 2.690
H -2.664 1.477 -1.416
C -2.180 -1.403 -1.267
C -0.010 0.284 1.178
C 2.663 -1.169 -0.158
C -0.678 1.396 1.682
H 3.323 -2.024 -0.324
C 1.241 -0.098 1.683
H -2.486 -0.030 0.422
H -3.271 -0.584 -2.956
H -1.943 -1.634 -3.437
C -1.350 0.351 -2.702
C 1.958 -1.328 1.186
H -3.118 -1.845 -0.937

OC(O)O[C@@H]1CCCCS1, C6H12O3S

Rotational constants (GHz): 1.905, 0.808, 0.695

22
OC(O)O[C@@H]1CCCCS1
H 0.208 1.050 -1.692
O -1.321 0.219 0.254
H 2.035 -2.082 -0.651
H -2.316 -0.295 1.964
H 1.587 2.113 -1.479
C 0.622 1.557 0.351
C 2.019 0.036 -1.128
H 1.482 1.787 0.983
H 2.329 -0.135 -2.161
C 1.084 1.238 -1.068
H 0.465 -1.469 -1.181
H -0.391 0.666 2.037
H -0.032 2.430 0.340
H 2.921 0.236 -0.545
C 1.359 -1.230 -0.605
S 0.895 -1.082 1.141
C -2.317 -0.549 0.900
H -1.192 -2.096 0.900
C -0.144 0.419 0.999
H -3.637 -0.694 -0.436
O -2.118 -1.907 0.687
O -3.539 -0.211 0.390

O[C@@H](OC(F)(F)F)c1cnc2c(c1)[C@@H](S)CCN2, C10H11F3N2O2S

Rotational constants (GHz): 0.867, 0.171, 0.156

29
O[C@@H](OC(F)(F)F)c1cnc2c(c1)[C@@H](S)CCN2
H 2.264 2.559 -2.502
F 1.203 0.066 -4.980
C -1.473 -0.680 0.565
S -0.191 1.493 3.150
C -2.127 -1.188 2.868
C 0.157 0.512 -1.272
N -1.874 -0.640 -0.710
H 1.200 -0.355 2.543
H 1.498 0.922 0.357
H -3.219 -1.510 1.071
C 0.560 0.473 0.059
H 0.396 1.467 -3.172
C -0.251 -0.124 1.005
H -1.425 -0.037 -2.617
C 0.129 -0.175 2.460
N -2.300 -1.329 1.436
O 1.872 0.064 -2.857
H 0.336 1.260 4.360
H -0.493 -1.183 4.266
C -0.645 -1.268 3.191
H -2.664 -1.996 3.359
C 1.006 1.118 -2.336
C 2.230 0.210 -4.133
H -0.262 -2.239 2.867
C -1.068 -0.055 -1.593
O 1.775 2.133 -1.794
H -2.527 -0.237 3.232
F 3.143 -0.692 -4.435
F 2.747 1.432 -4.388